Calculated forces (±0.009 eV/Å), one bond to hydrogen stretched or pressed. Atoms in the order of the SMILES, hydrogens last

molecule	bond	relaxed length (Å)	length (Å)	force on H, away from its neighbour (eV/Å)	energy above the relaxed shape (eV)
CO[C@](O)(CO)NC(C)=O	C9–H19	1.086	1.195	-2.709	0.163
C=C(C)/N=C/C=C/O	O8–H17	0.963	1.058	-3.536	0.191
N#Cc1ccc(/C=C\[C@H]2C[C@@H]2O)cc1	O12–H23	0.960	1.056	-3.537	0.190
C[Si](C)(C)[C@H](Br)CF	C1–H11	1.089	0.959	6.456	0.371
CO/C=C\C=C\OC(C)=O	C1–H12	1.091	1.200	-2.582	0.156
CC[C@H](Br)Cc1cccs1	C7–H19	1.081	0.994	3.904	0.154
CC(C)[C@H]1N[C@@H]1C(N)=O	N8–H20	1.001	0.881	8.453	0.445
C[S@](=O)c1ccc(CO)cc1	C1–H14	1.088	1.000	3.766	0.151